Molecules in contact, calculated (isolated molecules, best geometry found, against the relaxed molecules far apart, ±0.004 eV):

pair,interaction energy (eV)
OC/C=C/Br with C=C,-0.159
C/N=C(/C)SC with N#Cc1ccccc1,-0.305